Relaxed molecules, calculated positions (Å). Atoms in the order of the SMILES, hydrogens last

CC(C)(C)/C=N\COc1ccccc1

31
CC(C)(C)/C=N\COc1ccccc1
C 0.39 1.33 -2.32
C -0.75 1.55 -1.33
C -1.63 2.69 -1.85
C -1.61 0.28 -1.21
C -0.32 1.95 0.07
N 0.69 1.70 0.80
C 1.77 0.83 0.36
O 1.36 -0.46 -0.06
C 0.97 -1.34 0.91
C 0.74 -0.99 2.23
C 0.34 -1.98 3.13
C 0.17 -3.29 2.73
C 0.39 -3.63 1.39
C 0.79 -2.66 0.48
H 1.05 2.19 -2.35
H -0.04 1.21 -3.32
H 0.96 0.44 -2.10
H -1.06 3.62 -1.93
H -2.02 2.45 -2.83
H -2.48 2.87 -1.18
H -2.44 0.43 -0.52
H -2.04 0.05 -2.19
H -1.03 -0.57 -0.88
H -1.05 2.60 0.56
H 2.46 0.71 1.20
H 2.30 1.26 -0.48
H 0.83 0.04 2.56
H 0.16 -1.70 4.16
H -0.14 -4.04 3.43
H 0.25 -4.65 1.06
H 0.98 -2.90 -0.55

C#C/C=C/N(C)CC(=O)OC

22
C#C/C=C/N(C)CC(=O)OC
C 1.58 -2.80 -3.59
C 1.60 -2.24 -2.52
C 1.63 -1.60 -1.25
C 1.09 -0.38 -1.07
N 1.14 0.37 0.08
C 1.68 -0.24 1.27
C 0.14 1.38 0.25
C -1.19 0.85 0.77
O -1.42 -0.30 1.03
O -2.07 1.85 0.91
C -3.35 1.45 1.40
H 1.57 -3.29 -4.53
H 2.10 -2.13 -0.43
H 0.61 0.11 -1.90
H 2.69 -0.58 1.08
H 1.71 0.51 2.07
H 1.07 -1.09 1.60
H -0.05 1.89 -0.70
H 0.49 2.15 0.95
H -3.80 0.72 0.73
H -3.95 2.35 1.43
H -3.26 1.01 2.39

CC(=O)c1cccc(P(C)(C)=O)c1

26
CC(=O)c1cccc(P(C)(C)=O)c1
C -1.37 -0.35 -3.85
C -0.98 0.39 -2.60
O -1.05 1.60 -2.54
C -0.49 -0.40 -1.43
C -0.38 -1.79 -1.46
C 0.08 -2.49 -0.34
C 0.44 -1.79 0.81
C 0.34 -0.40 0.84
P 0.83 0.43 2.37
C -0.61 1.41 2.84
C 2.07 1.64 1.87
O 1.29 -0.52 3.40
C -0.12 0.29 -0.28
H -1.70 0.37 -4.60
H -2.18 -1.05 -3.64
H -0.53 -0.92 -4.24
H -0.66 -2.34 -2.35
H 0.15 -3.56 -0.37
H 0.80 -2.31 1.68
H -0.35 2.00 3.72
H -1.42 0.74 3.10
H -0.92 2.08 2.04
H 2.36 2.23 2.73
H 1.70 2.30 1.08
H 2.94 1.10 1.50
H -0.21 1.37 -0.28